Electron affinities of radicals, calculated (gas phase, 298.15 K, ±2 kJ/mol):

radical	anion	electron affinity (kJ/mol)
CS(=O)(=O)[C]1CCCC(C#N)N1	CS(=O)(=O)[C-]1CCCC(C#N)N1	171.5
CCCC[O]	CCCC[O-]	173.4
FC(F)(F)OC=C[S]	FC(F)(F)OC=C[S-]	240.8
CS(=O)(=O)N1CC(CO)[CH]C1=O	CS(=O)(=O)N1CC(CO)[CH-]C1=O	243.1
[CH2]S(=O)(=O)N1CC(CO)CC1=O	[CH2-]S(=O)(=O)N1CC(CO)CC1=O	249.6
[CH2]S(=O)(=O)C1CCCC(C#N)N1	[CH2-]S(=O)(=O)C1CCCC(C#N)N1	264.0
Cc1ccnnc1[S]	Cc1ccnnc1[S-]	280.4
CS(=O)(=O)N1CC(C[O])CC1=O	CS(=O)(=O)N1CC(C[O-])CC1=O	285.2
[CH2]S(=O)(=O)c1c(B(O)O)ncc(C(C)C)c1C(C)=O	[CH2-]S(=O)(=O)c1c(B(O)O)ncc(C(C)C)c1C(C)=O	302.2
CC(=O)c1c(C(C)C)cnc(B([O])O)c1S(C)(=O)=O	CC(=O)c1c(C(C)C)cnc(B([O-])O)c1S(C)(=O)=O	355.0